# Computed conformers (isolated molecules, atoms numbered as in the SMILES, hydrogens last, machine-learned potential, ±0.004 eV)

## C=CN(C)[C@]1(/N=C/c2ccc(CO)nc2)CCON[C@@H](OC)C1

conformer	shape	ΔE (eV)
1	C1-C2-N3-C4 6°; C2-N3-C5-N6 -72°; N3-C5-N6-C7 -7°; N6-C7-C8-C9 -1°; C10-C11-C12-O13 178°; hydrogen bond O13-H···N14 1.98 Å	0.000
2	C1-C2-N3-C4 -5°; C2-N3-C5-N6 92°; N3-C5-N6-C7 -15°; N6-C7-C8-C9 -177°; C10-C11-C12-O13 -178°; hydrogen bond O13-H···N14 1.98 Å	0.024
3	C1-C2-N3-C4 6°; C2-N3-C5-N6 -71°; N3-C5-N6-C7 -8°; N6-C7-C8-C9 179°; C10-C11-C12-O13 179°; hydrogen bond O13-H···N14 1.98 Å	0.025
4	C1-C2-N3-C4 -7°; C2-N3-C5-N6 72°; N3-C5-N6-C7 5°; N6-C7-C8-C9 179°; C10-C11-C12-O13 0°	0.141

## C=CN(C)[C@]1(/N=C\c2ccc(CO)nc2)CCON[C@H](OC)C1

conformer	shape	ΔE (eV)
1	C1-C2-N3-C4 8°; C2-N3-C5-N6 165°; N3-C5-N6-C7 -68°; N6-C7-C8-C9 33°; C10-C11-C12-O13 178°; hydrogen bond O13-H···N14 1.99 Å	0.000
2	C1-C2-N3-C4 -9°; C2-N3-C5-N6 -51°; N3-C5-N6-C7 -70°; N6-C7-C8-C9 46°; C10-C11-C12-O13 -178°; hydrogen bond O13-H···N14 1.98 Å	0.063
3	C1-C2-N3-C4 5°; C2-N3-C5-N6 144°; N3-C5-N6-C7 -24°; N6-C7-C8-C9 -46°; C10-C11-C12-O13 -2°	0.066
4	C1-C2-N3-C4 9°; C2-N3-C5-N6 61°; N3-C5-N6-C7 26°; N6-C7-C8-C9 -140°; C10-C11-C12-O13 -179°; hydrogen bond O13-H···N14 1.98 Å	0.161
5	C1-C2-N3-C4 -155°; C2-N3-C5-N6 60°; N3-C5-N6-C7 26°; N6-C7-C8-C9 43°; C10-C11-C12-O13 178°; hydrogen bond O13-H···N14 1.98 Å	0.233